## Conformers (calculated, isolated molecules, atoms numbered as in the SMILES, hydrogens last, ±0.1 kcal/mol)

### C1CC[C@@]23NCNC[C@@H]2NCOC[C@H]3C1

| conformer | shape | relative energy (kcal/mol) |
| --- | --- | --- |
| 1 | N5 on C4 axial; C9 on C4 equatorial; C13 on C14 axial; C3 on C4 axial; C14 on C4 equatorial; N10 on C9 axial | 0.00 |
| 2 | differs in other angles | 1.24 |
| 3 | N5 on C4 axial; C9 on C4 equatorial; C13 on C14 axial; C3 on C4 equatorial; C14 on C4 axial; N10 on C9 equatorial | 3.90 |
| 4 | differs in other angles | 4.68 |
| 5 | differs in other angles | 5.36 |

### C1CC[C@@]23NCNC[C@H]2NCOC[C@@H]3C1

| conformer | shape | relative energy (kcal/mol) |
| --- | --- | --- |
| 1 | N5 on C4 axial; C9 on C4 equatorial; C13 on C14 equatorial; C3 on C4 axial; C14 on C4 equatorial; N10 on C9 equatorial | 0.00 |
| 2 | differs in other angles | 2.96 |
| 3 | differs in other angles | 3.05 |
| 4 | differs in other angles | 3.27 |

### C1CC[C@@]23NCOC[C@@H]2NCC[C@H]3C1

| conformer | shape | relative energy (kcal/mol) |
| --- | --- | --- |
| 1 | differs in other angles | 0.00 |
| 2 | differs in other angles | 0.79 |
| 3 | differs in other angles | 4.24 |
| 4 | differs in other angles | 6.23 |

### C1CC[C@@]23NCOC[C@H]2NCC[C@@H]3C1

| conformer | shape | relative energy (kcal/mol) |
| --- | --- | --- |
| 1 | differs in other angles | 0.00 |
| 2 | differs in other angles | 3.41 |
| 3 | differs in other angles | 4.17 |
| 4 | differs in other angles | 5.67 |
| 5 | differs in other angles | 6.64 |

### C1CC[C@@]23NCOC[C@H]2NCC[C@H]3C1

| conformer | shape | relative energy (kcal/mol) |
| --- | --- | --- |
| 1 | N5 on C4 axial; C9 on C4 equatorial; C12 on C13 axial; C3 on C4 axial; C13 on C4 equatorial; N10 on C9 equatorial; C3 on C4 axial; N5 on C4 equatorial; C8 on C9 equatorial; C14 on C13 equatorial | 0.00 |
| 2 | differs in other angles | 5.10 |
| 3 | differs in other angles | 5.52 |

### C1CC[C@@]23NCSC[C@@H]2OCC[C@H]3C1

| conformer | shape | relative energy (kcal/mol) |
| --- | --- | --- |
| 1 | differs in other angles | 0.00 |
| 2 | differs in other angles | 2.88 |
| 3 | differs in other angles | 6.14 |